# Bond lengths and angles of CO[C@H]1[C@H]2C[C@H](N(C)C)[C@H]3C[C@@H](S)N[C@H]3[C@H](SC)[C@@H]2[C@@]1(O)C=O, calculated (gas phase, atoms numbered as in the SMILES, hydrogens last)

bond: length (Å)
- C1-O2: 1.414
- O2-C3: 1.402
- C3-C4: 1.538
- C4-C5: 1.506
- C5-C6: 1.542
- C6-N7: 1.466
- N7-C8: 1.450
- N7-C9: 1.451
- C6-C10: 1.542
- C10-C11: 1.532
- C11-C12: 1.514
- C12-S13: 1.819
- C12-N14: 1.447
- N14-C15: 1.470
- C15-C16: 1.530
- C16-S17: 1.824
- S17-C18: 1.805
- C16-C19: 1.526
- C19-C20: 1.556
- C20-O21: 1.399
- C20-C22: 1.497
- C22=O23: 1.210
- C20-C3: 1.578
- C19-C4: 1.538
- C15-C10: 1.577
- C1-H24: 1.086
- C1-H25: 1.093
- C1-H26: 1.094
- C3-H27: 1.093
- C4-H28: 1.090
- C5-H29: 1.092
- C5-H30: 1.091
- C6-H31: 1.095
- C8-H32: 1.100
- C8-H33: 1.090
- C8-H34: 1.090
- C9-H35: 1.089
- C9-H36: 1.099
- C9-H37: 1.090
- C10-H38: 1.095
- C11-H39: 1.090
- C11-H40: 1.087
- C12-H41: 1.097
- S13-H42: 1.338
- N14-H43: 1.010
- C15-H44: 1.094
- C16-H45: 1.092
- C18-H46: 1.086
- C18-H47: 1.088
- C18-H48: 1.088
- C19-H49: 1.094
- O21-H50: 0.968
- C22-H51: 1.100

angle: value (degrees)
- C1-O2-C3: 112.3
- O2-C3-C4: 111.0
- O2-C3-C20: 114.4
- C4-C3-C20: 86.5
- C3-C4-C5: 125.5
- C3-C4-C19: 88.1
- C5-C4-C19: 116.9
- C4-C5-C6: 108.5
- C5-C6-N7: 114.0
- C5-C6-C10: 113.2
- N7-C6-C10: 110.1
- C6-N7-C8: 112.3
- C6-N7-C9: 114.7
- C8-N7-C9: 110.3